**Computed isomers (gas phase, 298.15 K)**

**C13H18N2O3S4 (±0.3 kcal/mol)**

isomer: enthalpy above the lowest of these (kcal/mol)
- CC(=O)[C@H]1CCO[C@@]2(SCc3cnns3)C[C@H](O)[C@H](S)S[C@H]12: 0.0
- CC(=O)[C@H]1CCO[C@]2(SCc3cnns3)C[C@H](O)[C@@H](S)S[C@@H]12: 3.0
- CC(=O)[C@H]1CCO[C@]2(SCc3cnns3)C[C@H](O)[C@H](S)S[C@@H]12: 8.9
- CC(=O)[C@H]1CCO[C@]2(SCc3cnns3)C[C@H](O)[C@H](S)S[C@H]12: 1.7

**C11H16O (±0.2 kcal/mol)**

- C=C[C@H](O/C=C\C1CC1)C1CC1: 0.0
- C=C[C@H](O/C=C/C1CC1)C1CC1: 1.3

**C14H24O2S (±0.7 kcal/mol)**

- CO[C@H]1C[C@]2(SC)[C@H]3CCCCC[C@]32CCO1: 45.1
- O=S(=O)(C1CCCCC1)[C@H]1CC[C@@H]2CCC[C@@H]21: 0.0
- CS(=O)(=O)[C@H]1CCC[C@@H]1/C=C/C1CCCCC1: 16.4

**C7H8ClNO2S (±0.5 kcal/mol)**

- O=C(O)[C@H](NCCl)c1cccs1: 0.0
- CS(=O)(=O)c1ccc(Cl)cc1N: 3.7
- CS(=O)(=O)c1cccnc1CCl: 15.7
- O=[N+]([O-])CC[C@H](Cl)c1cccs1: 66.3
- O=C(O)[C@H](CCl)Nc1cccs1: 1.9
- CNS(=O)(=O)c1cccc(Cl)c1: 12.4

**C10H11NO2 (±0.6 kcal/mol)**

- C(=N\C[C@H]1CO1)/Oc1ccccc1: 47.2
- C(=N\COc1ccccc1)/[C@H]1CO1: 51.3
- O=C(O)C/C=N/Cc1ccccc1: 0.0
- CCC(=O)C(=O)Cc1ccncc1: 9.4
- CC(=O)O/C=N/Cc1ccccc1: 5.4

**C7H14N2O (±0.2 kcal/mol)**

- CN(C)/C=C/[C@H](C=O)CN: 0.0
- CN(C)/C=C\[C@H](C=O)CN: 4.3

**C10H16OS (±0.5 kcal/mol)**

- CS[C@H]1CCC(=O)[C@@H](C2CC2)C1: 18.0
- C=CC[C@H](C=C)OC/C=C\SC: 54.9
- CS[C@H]1CCC=C[C@H]1CC(C)=O: 6.9
- C1C[C@H]2[C@H]3OCCC[C@@H]3S[C@H]2C1: 0.0

**C17H18N2OSi (±0.9 kcal/mol)**

- C#CC[Si](C)(C)c1cc(C#C)c(C#N)c(C(=O)NCC)c1: 53.8
- C#Cc1ccncc1C(=O)N(c1ccccc1)[Si](C)(C)C: 0.0